Calculated reaction enthalpies from bond strengths (isolated molecules, 298.15 K, bond dissociation enthalpies in kJ/mol, from a machine-learned potential, ±2 kJ/mol)

CC(=O)C1CCCCC1S + Br (hydrogen bromide) → CC(=O)C1CCCCC1Br + S (hydrogen sulfide)
Broken: C-S in CC(=O)C1CCCCC1S 317.0, Br-H in Br (hydrogen bromide) 364.7
Formed: C-Br in CC(=O)C1CCCCC1Br 303.2, S-H in S (hydrogen sulfide) 380.5
ΔH = 681.7 - 683.7 = -2.0 kJ/mol